## Conformers, calculated (isolated molecules, atoms numbered as in the SMILES, hydrogens last, machine-learned potential, ±0.004 eV)

### C=C[C@@H](CC#N)N/C=C/N

| conformer | shape | relative energy (eV) |
| --- | --- | --- |
| 1 | C1-C2-C3-C4 115°; C2-C3-C4-C5 179°; C2-C3-N7-C8 66°; C3-N7-C8-C9 121°; C8-C9-N10-H20 -15° | 0.000 |
| 2 | C1-C2-C3-C4 113°; C2-C3-C4-C5 -73°; C2-C3-N7-C8 160°; C3-N7-C8-C9 5°; C8-C9-N10-H20 -135° | 0.016 |
| 3 | C1-C2-C3-C4 110°; C2-C3-C4-C5 65°; C2-C3-N7-C8 66°; C3-N7-C8-C9 13°; C8-C9-N10-H20 -13° | 0.032 |
| 4 | C1-C2-C3-C4 -1°; C2-C3-C4-C5 -71°; C2-C3-N7-C8 169°; C3-N7-C8-C9 -16°; C8-C9-N10-H20 136° | 0.051 |
| 5 | C1-C2-C3-C4 114°; C2-C3-C4-C5 -65°; C2-C3-N7-C8 168°; C3-N7-C8-C9 -112°; C8-C9-N10-H20 142° | 0.060 |

### CC[C@@H]1C=CCOO1

| conformer | shape | relative energy (eV) |
| --- | --- | --- |
| 1 | C1-C2-C3-C4 -178° | 0.000 |
| 2 | C1-C2-C3-C4 -177° | 0.004 |
| 3 | C1-C2-C3-C4 59° | 0.016 |
| 4 | C1-C2-C3-C4 61° | 0.066 |

### CS[C@@H]1CCC[C@@]2(C(F)F)[C@@H](O[C@H]3OCC[C@H]3NN)CO[C@@H]12

| conformer | shape | relative energy (eV) |
| --- | --- | --- |
| 1 | C1-S2-C3-C4 -164°; C6-C7-C8-F9 59°; C7-C11-O12-C13 -158°; C11-O12-C13-O14 63°; C16-C17-N18-N19 -60° | 0.000 |
| 2 | C1-S2-C3-C4 -71°; C6-C7-C8-F9 -66°; C7-C11-O12-C13 -173°; C11-O12-C13-O14 63°; C16-C17-N18-N19 169° | 0.055 |
| 3 | C1-S2-C3-C4 50°; C6-C7-C8-F9 57°; C7-C11-O12-C13 -157°; C11-O12-C13-O14 63°; C16-C17-N18-N19 57°; hydrogen bond N19-H···O12 2.07 Å | 0.090 |
| 4 | C1-S2-C3-C4 -166°; C6-C7-C8-F9 56°; C7-C11-O12-C13 91°; C11-O12-C13-O14 65°; C16-C17-N18-N19 172° | 0.098 |
| 5 | C1-S2-C3-C4 51°; C6-C7-C8-F9 56°; C7-C11-O12-C13 -150°; C11-O12-C13-O14 64°; C16-C17-N18-N19 -79° | 0.169 |

### CO/C=C/[C@@H]1C[C@@H]1B(O)O

| conformer | shape | relative energy (eV) |
| --- | --- | --- |
| 1 | C1-O2-C3-C4 0°; C3-C4-C5-C6 -148°; C6-C7-B8-O9 160°; C7-B8-O9-H20 1°; C7-B8-O10-H21 -180° | 0.000 |
| 2 | C1-O2-C3-C4 -1°; C3-C4-C5-C6 126°; C6-C7-B8-O9 -47°; C7-B8-O9-H20 -11°; C7-B8-O10-H21 -179° | 0.039 |

### CO/C=C/[C@@H]1C[C@H]1B(O)O

| conformer | shape | relative energy (eV) |
| --- | --- | --- |
| 1 | C1-O2-C3-C4 1°; C3-C4-C5-C6 -31°; C6-C7-B8-O9 34°; C7-B8-O9-H20 180°; C7-B8-O10-H21 1° | 0.000 |
| 2 | C1-O2-C3-C4 -1°; C3-C4-C5-C6 102°; C6-C7-B8-O9 33°; C7-B8-O9-H20 180°; C7-B8-O10-H21 0° | 0.010 |
| 3 | C1-O2-C3-C4 164°; C3-C4-C5-C6 -27°; C6-C7-B8-O9 33°; C7-B8-O9-H20 180°; C7-B8-O10-H21 0° | 0.091 |
| 4 | C1-O2-C3-C4 164°; C3-C4-C5-C6 -27°; C6-C7-B8-O9 31°; C7-B8-O9-H20 179°; C7-B8-O10-H21 -180° | 0.220 |
| 5 | C1-O2-C3-C4 -162°; C3-C4-C5-C6 98°; C6-C7-B8-O9 -145°; C7-B8-O9-H20 -180°; C7-B8-O10-H21 180° | 0.221 |

### CO/C=C\[C@@H]1C[C@@H]1B(O)O

| conformer | shape | relative energy (eV) |
| --- | --- | --- |
| 1 | C1-O2-C3-C4 -166°; C3-C4-C5-C6 -148°; C6-C7-B8-O9 162°; C7-B8-O9-H20 2°; C7-B8-O10-H21 -179° | 0.000 |
| 2 | C1-O2-C3-C4 176°; C3-C4-C5-C6 -38°; C6-C7-B8-O9 132°; C7-B8-O9-H20 -179°; C7-B8-O10-H21 -8° | 0.005 |
| 3 | C1-O2-C3-C4 -167°; C3-C4-C5-C6 -143°; C6-C7-B8-O9 174°; C7-B8-O9-H20 -180°; C7-B8-O10-H21 6° | 0.057 |